Conformers (computed, isolated molecules, atoms numbered as in the SMILES, hydrogens last, from a machine-learned potential, ±0.4 kJ/mol)

CP(C)[C@H]1CS[C@@H](CN)N[C@]1(O)[C@H](O)NO

conformer: shape, energy above the lowest (kJ/mol)
1: C1-P2-C4-C5 38°; S6-C7-C8-N9 173°; C7-C8-N9-H29 -90°; N10-C11-O12-H32 168°; N10-C11-C13-O14 57°; P2 on C4 equatorial; C8 on C7 axial; O12 on C11 axial; C13 on C11 equatorial; hydrogen bond O16-H···O14 2.20 Å, 0.00
2: C1-P2-C4-C5 70°; S6-C7-C8-N9 -67°; C7-C8-N9-H29 66°; N10-C11-O12-H32 -73°; N10-C11-C13-O14 63°; P2 on C4 equatorial; C8 on C7 axial; O12 on C11 axial; C13 on C11 equatorial; hydrogen bond O12-H···O14 2.24 Å; hydrogen bond O14-H···O16 2.05 Å; hydrogen bond O16-H···N10 2.13 Å, 2.18
3: C1-P2-C4-C5 -40°; S6-C7-C8-N9 161°; C7-C8-N9-H29 164°; N10-C11-O12-H32 -21°; N10-C11-C13-O14 -69°; P2 on C4 equatorial; C8 on C7 axial; O12 on C11 axial; C13 on C11 equatorial; hydrogen bond O12-H···N9 1.91 Å, 4.24
4: C1-P2-C4-C5 -35°; S6-C7-C8-N9 -61°; C7-C8-N9-H29 55°; N10-C11-O12-H32 -143°; N10-C11-C13-O14 -68°; P2 on C4 equatorial; C8 on C7 axial; O12 on C11 axial; C13 on C11 equatorial; hydrogen bond O14-H···O16 1.97 Å, 10.68
5: C1-P2-C4-C5 54°; S6-C7-C8-N9 179°; C7-C8-N9-H29 155°; N10-C11-O12-H32 60°; N10-C11-C13-O14 -178°, 15.97

C/C(=C/O)C1CC1

1: C2-C3-O4-H12 -1°; C1-C2-C5-C6 -130°, 0.00
2: C2-C3-O4-H12 -179°; C1-C2-C5-C6 -139°, 12.70
3: C2-C3-O4-H12 -180°; C1-C2-C5-C6 -144°, 14.58
4: C2-C3-O4-H12 1°; C1-C2-C5-C6 -143°, 18.81

C/C(=C\O)C1CC1

1: C2-C3-O4-H12 -1°; C1-C2-C5-C6 148°, 0.00
2: C2-C3-O4-H12 178°; C1-C2-C5-C6 -150°, 1.59

CC(=O)/N=C/C=C/P(C)C

1: C1-C2-N4-C5 -141°; N4-C5-C6-C7 180°; C6-C7-P8-C9 22°, 0.00
2: C1-C2-N4-C5 -142°; N4-C5-C6-C7 -179°; C6-C7-P8-C9 -125°, 0.41
3: C1-C2-N4-C5 138°; N4-C5-C6-C7 -180°; C6-C7-P8-C9 133°, 4.23

CC(=O)/N=C/C=C\P(C)C

1: C1-C2-N4-C5 135°; N4-C5-C6-C7 180°; C6-C7-P8-C9 -138°, 0.00
2: C1-C2-N4-C5 -135°; N4-C5-C6-C7 176°; C6-C7-P8-C9 177°, 0.82
3: C1-C2-N4-C5 135°; N4-C5-C6-C7 -175°; C6-C7-P8-C9 -171°, 0.88
4: C1-C2-N4-C5 137°; N4-C5-C6-C7 14°; C6-C7-P8-C9 -82°, 3.76

O=C1O[C@H](S)C[C@@H]1S

1: O3-C4-S5-H10 74°; C6-C7-S8-H14 -154°, 0.00
2: O3-C4-S5-H10 -72°; C6-C7-S8-H14 -152°, 1.03
3: O3-C4-S5-H10 73°; C6-C7-S8-H14 -80°, 5.12
4: O3-C4-S5-H10 74°; C6-C7-S8-H14 62°, 6.06
5: O3-C4-S5-H10 172°; C6-C7-S8-H14 -86°, 16.18